A distorted molecule: calculated positions (Å), relaxed positions (Å), forces (kcal/mol/Å, ±0.2) and work on the way back, half of force times distance (kcal/mol); atoms in the order of the SMILES, hydrogens last

## C=C[C@H]1C[C@@H]1/C=C/c1ccc([N+](=O)[O-])cc1

{"atoms": ["C", "C", "C", "C", "C", "C", "C", "C", "C", "C", "C", "N", "O", "O", "C", "C", "H", "H", "H", "H", "H", "H", "H", "H", "H", "H", "H", "H", "H"],
 "positions": [[2.873, -3.234, -3.576], [2.817, -2.113, -2.82], [1.681, -1.127, -2.656], [0.334, -1.711, -2.926], [0.67, -1.588, -1.497], [0.034, -0.373, -0.741], [-0.15, -0.605, 0.619], [-0.691, 0.642, 1.366], [-0.986, 1.82, 0.899], [-1.496, 2.79, 1.745], [-1.776, 2.488, 3.054], [-2.318, 3.587, 3.955], [-2.612, 3.184, 4.997], [-2.53, 4.612, 3.409], [-1.572, 1.232, 3.622], [-1.066, 0.312, 2.784], [3.793, -3.738, -3.669], [1.969, -3.554, -4.291], [3.708, -1.751, -2.326], [1.784, -0.143, -2.835], [-0.389, -1.053, -3.358], [0.059, -2.803, -3.267], [0.83, -2.468, -0.956], [-0.102, 0.525, -1.335], [0.009, -1.391, 1.048], [-0.621, 2.097, -0.052], [-1.529, 3.865, 1.372], [-1.916, 1.077, 4.613], [-0.948, -0.688, 3.057]],
 "relaxed_positions": [[2.874, -3.185, -3.601], [2.822, -2.074, -2.866], [1.623, -1.227, -2.678], [0.248, -1.728, -2.971], [0.671, -1.542, -1.531], [0.109, -0.438, -0.748], [-0.139, -0.502, 0.567], [-0.699, 0.568, 1.395], [-0.898, 1.873, 0.924], [-1.445, 2.85, 1.737], [-1.789, 2.52, 3.041], [-2.369, 3.551, 3.904], [-2.649, 3.239, 5.053], [-2.543, 4.662, 3.423], [-1.596, 1.246, 3.55], [-1.05, 0.279, 2.719], [3.785, -3.761, -3.67], [2.017, -3.542, -4.153], [3.713, -1.745, -2.342], [1.785, -0.168, -2.832], [-0.471, -1.026, -3.368], [0.133, -2.743, -3.318], [0.894, -2.448, -0.984], [-0.111, 0.471, -1.3], [0.072, -1.432, 1.086], [-0.617, 2.134, -0.086], [-1.604, 3.856, 1.385], [-1.871, 1.03, 4.57], [-0.897, -0.721, 3.098]],
 "forces": [[-67.8, 26.3, -26.2], [0.1, 20.1, -17.6], [-20.3, -155.4, 25.3], [-37.4, -54.6, -29.9], [-18.7, 111.7, -17.4], [38.1, -104.9, 36.5], [-61.5, 308.1, -165.5], [1.1, -165.7, 98.5], [5.6, 65.4, -21.5], [1.3, 56.0, -3.4], [4.7, 29.4, 1.0], [36.8, -80.3, -123.7], [-34.5, -4.4, 129.1], [-13.0, 78.3, -5.1], [-13.2, 23.8, -11.6], [22.1, 13.2, -74.7], [16.8, -17.3, -0.2], [49.4, 15.5, 43.9], [8.3, -9.4, 3.4], [14.3, 71.4, -7.4], [-10.2, 10.7, 2.1], [31.2, 50.8, 8.3], [13.4, -22.2, 16.0], [-5.1, -0.4, 11.1], [41.5, -197.9, 107.4], [-2.7, 9.5, -24.0], [-7.9, -37.5, 16.7], [1.2, -8.9, 15.2], [6.4, -31.3, 13.7]],
 "work": [[0.9], [0.8], [8.1], [2.7], [2.9], [4.7], [19.8], [7.6], [1.7], [1.7], [0.4], [3.7], [4.1], [2.0], [0.7], [2.4], [0.1], [4.3], [0.0], [-0.9], [0.6], [2.5], [0.0], [0.2], [7.4], [0.6], [0.6], [-0.1], [1.0]]}

Sum of the work: 80.5 kcal/mol. Energy above the relaxed shape: 77.7 kcal/mol